Computed enthalpies of homolysis of COC(=O)CPCl (isolated molecules, 298.15 K, machine-learned potential, ±0.4 kcal/mol):

bond,radicals formed,enthalpy of homolysis (kcal/mol)
C-P,[CH2]C(=O)OC + [PH]Cl,66.7
P-H,COC(=O)C[P]Cl + [H],77.7
Cl-P,COC(=O)C[PH] + [Cl],82.3
C-O,[CH3] + [O]C(=O)CPCl,88.4
C-C,CO[C]=O + [CH2]PCl,90.1
C-H,COC(=O)[CH]PCl + [H],93.5
C-H,[CH2]OC(=O)CPCl + [H],99.8
C-O,C[O] + O=[C]CPCl,100.9